Isomers, calculated (gas phase, 298.15 K)

**C6H10F3NO2S (±1 kJ/mol)**

isomer                            ΔH relative to the lowest isomer listed (kJ/mol)
NC[C@@]1(O)CS[C@@H](OC(F)(F)F)C1  0.3
NC[C@@]1(O)CS[C@H](OC(F)(F)F)C1   0.0

**C17H22N2O3S2 (±4 kJ/mol)**

isomer                                               ΔH relative to the lowest isomer listed (kJ/mol)
C=Cc1snnc1O/C=C\CC(=O)[C@@]12OCCCC[C@@H]1CCCS2       123.9
CC(=O)[C@@H]1CC[C@@](OCc2cccc3c2NCCC3)(/C(S)=N/O)S1  0.0

**C11H23BClN5O3 (±1.3 kJ/mol)**

isomer                                               ΔH relative to the lowest isomer listed (kJ/mol)
CCOB(O)[C@@H]([C@@H](CCl)c1nnn[nH]1)[C@](C)(CO)CCN   18.5
CCOB(O)[C@@H]([C@H](CCl)c1nnn[nH]1)[C@](C)(CO)CCN    16.4
CCOB(O)[C@@H]([C@H](CCl)c1nnn[nH]1)[C@@](C)(CO)CCN   9.0
CCOB(O)[C@@H]([C@@H](CCl)c1nnn[nH]1)[C@@](C)(CO)CCN  0.0

**C11H16O2 (±1 kJ/mol)**

isomer                               ΔH relative to the lowest isomer listed (kJ/mol)
CC(=O)[C@@H]1CCC(=O)[C@@H](C2CC2)C1  0.6
CC(=O)[C@@H]1CCC(=O)[C@H](C2CC2)C1   0.0

**C4H8F2O2 (±1.5 kJ/mol)**

isomer              ΔH relative to the lowest isomer listed (kJ/mol)
FCCOCOCF            87.9
COCOCC(F)F          79.8
COC(F)(CF)OC        62.5
CO[C@@](C)(O)C(F)F  13.7
OC[C@@H](O)CC(F)F   1.2
OC(O)(CF)CCF        0.0

**C8H15ClOSi (±0.9 kJ/mol)**

isomer                     ΔH relative to the lowest isomer listed (kJ/mol)
C=C(CO/C=C/Cl)[Si](C)(C)C  4.3
C=C(CO/C=C\Cl)[Si](C)(C)C  0.0